Distorted molecules, calculated positions (Å) and forces (kJ/mol/Å, ±0.9). Atoms in the order of the SMILES, hydrogens last

COC(=O)/C=N/OC(=O)CF

Energy above the relaxed shape: 51.1 kJ/mol

atom x y z Fx Fy Fz
C1 -0.082 0.124 -3.270 -2.3 1.1 0.7
O2 0.043 0.123 -1.840 -0.1 -0.5 1.1
C3 1.169 0.672 -1.394 2.6 2.5 -3.5
O4 2.034 1.145 -2.087 -2.0 -1.5 2.0
C5 1.291 0.661 0.087 -0.2 -1.0 3.1
N6 0.366 0.148 0.796 4.9 -1.1 -2.9
O7 0.701 0.250 2.152 -2.2 -1.7 0.0
C8 -0.270 -0.289 2.968 -10.3 17.1 -15.4
O9 -0.099 -0.261 4.142 -1.1 -2.6 4.9
C10 -1.479 -0.876 2.269 -173.3 228.3 -162.2
F11 -2.331 -1.363 3.219 13.7 14.9 -22.2
H12 -0.066 1.143 -3.646 -0.3 -0.4 0.1
H13 0.734 -0.436 -3.717 1.0 -1.2 -1.1
H14 -1.035 -0.349 -3.475 1.3 0.5 0.1
H15 2.186 1.099 0.512 -0.6 0.4 -0.5
H16 -2.085 0.042 1.565 181.8 -268.4 206.4
H17 -1.176 -1.681 1.602 -12.9 13.6 -10.8

OCCCCc1ccco1

Energy above the relaxed shape: 730.5 kJ/mol

atom x y z Fx Fy Fz
O1 -1.693 1.501 -0.915 52.2 414.9 -66.0
C2 -1.974 0.248 -0.637 814.8 -595.0 132.0
C3 -1.834 -0.220 0.939 -75.7 1517.7 -305.2
C4 -0.680 0.607 1.767 44.7 -394.1 -610.8
C5 0.536 -0.259 1.677 193.6 -55.4 -499.8
C6 1.105 -0.260 0.126 206.0 -504.9 279.7
C7 1.949 -1.388 -0.564 -381.7 1296.8 -194.4
C8 2.049 -0.642 -1.897 264.2 -228.8 154.1
C9 1.741 0.706 -1.697 52.0 -327.2 -101.8
O10 1.153 0.889 -0.476 32.9 93.4 -131.7
H11 -0.711 1.809 -0.926 -258.6 -173.1 26.4
H12 -2.593 -0.432 -1.144 -197.6 56.2 -92.1
H13 -0.827 -0.420 -1.234 -251.8 95.0 124.0
H14 -2.748 0.656 1.067 123.8 -292.1 110.1
H15 -1.985 -1.113 1.119 -162.9 -814.9 184.0
H16 -0.909 0.584 2.701 -193.9 94.0 550.9
H17 -0.482 1.520 1.266 -23.7 100.6 20.4
H18 1.442 -0.051 2.169 70.2 80.8 132.5
H19 0.438 -1.323 1.690 -83.8 -68.1 94.6
H20 1.872 -2.318 -0.406 -38.2 -652.1 123.4
H21 2.688 -1.295 -2.668 -169.6 239.2 101.7
H22 1.815 1.474 -2.403 -16.9 117.1 -31.9

CC(=O)C/C(C[SiH3])=N/O

Energy above the relaxed shape: 97.7 kJ/mol

atom x y z Fx Fy Fz
C1 -1.833 -1.489 1.619 -750.4 117.5 -7.8
C2 -1.546 -1.289 0.221 204.5 -5.8 -132.3
O3 -2.286 -1.149 -0.727 -28.9 -4.3 60.1
C4 -0.034 -1.263 0.042 33.1 13.6 -62.0
C5 0.454 0.148 0.222 -0.1 -6.0 -1.4
C6 0.156 1.152 -0.837 3.1 0.6 0.9
Si7 1.550 1.242 -2.101 -0.1 -1.5 0.5
N8 1.100 0.378 1.304 0.4 0.3 -0.5
O9 1.498 1.726 1.376 0.3 1.6 1.2
H10 -1.509 -0.777 2.296 141.3 110.5 105.4
H11 -1.838 -2.468 1.964 74.2 -174.3 48.8
H12 -3.114 -1.265 1.669 316.4 -58.4 -1.8
H13 0.452 -1.900 0.780 -2.6 1.5 -3.7
H14 0.193 -1.608 -0.965 11.1 2.3 -4.8
H15 0.024 2.140 -0.398 0.0 1.1 -0.2
H16 -0.757 0.867 -1.360 -2.4 -0.3 -1.4
H17 1.198 2.220 -3.147 -0.1 0.7 -0.4
H18 1.720 -0.088 -2.722 0.4 0.6 0.1
H19 2.813 1.634 -1.454 -0.4 0.3 0.0
H20 1.973 1.750 2.209 -0.1 0.3 -0.5

CCOC(=S)CSC

Energy above the relaxed shape: 24.7 kJ/mol

atom x y z Fx Fy Fz
C1 2.845 -1.193 -0.609 201.5 14.6 -27.8
C2 1.643 -0.522 -1.140 -100.9 8.7 -178.3
O3 1.010 0.144 -0.065 -28.2 17.8 61.6
C4 -0.122 0.788 -0.264 -105.8 -4.6 -129.3
S5 -0.923 0.993 -1.722 82.1 -25.4 92.5
C6 -0.704 1.298 1.006 62.8 121.9 101.8
S7 -1.592 0.022 1.972 -16.4 29.6 -71.9
C8 -3.126 -0.062 0.972 140.3 -62.8 -123.9
H9 3.411 -1.719 -1.423 -62.3 45.0 66.9
H10 2.639 -1.903 0.182 -25.4 -12.7 3.6
H11 3.531 -0.428 -0.190 -28.3 -45.8 -18.7
H12 1.821 0.231 -1.942 23.5 -47.9 55.7
H13 0.938 -1.239 -1.604 14.3 28.1 39.3
H14 0.152 1.662 1.644 -85.8 -49.8 -39.0
H15 -1.355 2.181 0.815 30.3 -80.1 6.0
H16 -2.908 -0.363 -0.098 -10.7 25.1 122.7
H17 -3.726 -0.822 1.433 -41.3 -17.1 22.3
H18 -3.586 0.898 0.952 -49.8 55.4 16.5